Effects of one substituent, calculated (isolated molecules, 298.15 K, from a machine-learned potential, ±0.5 kcal/mol)

Bond dissociation enthalpy

substituent,molecule,product,bond dissociation enthalpy (kcal/mol)
chloro,O=C(NCCl)c1cccc(Cl)c1,O=[C]NCCl + Clc1c[c]ccc1,101.6
nitro,O=C(NCCl)c1cccc([N+](=O)[O-])c1,O=[C]NCCl + O=[N+]([O-])c1c[c]ccc1,101.9
mercapto,O=C(NCCl)c1cccc(S)c1,O=[C]NCCl + Sc1c[c]ccc1,102.1
methyl,Cc1cccc(C(=O)NCCl)c1,Cc1c[c]ccc1 + O=[C]NCCl,102.3
carbamoyl,NC(=O)c1cccc(C(=O)NCCl)c1,NC(=O)c1c[c]ccc1 + O=[C]NCCl,102.9

substituent,molecule,product,bond dissociation enthalpy (kcal/mol)
silyl,N#CC(N)(N)C[SiH3],N#CC([NH])(N)C[SiH3] + [H],102.4
tert-butyl,CC(C)(C)CC(N)(N)C#N,CC(C)(C)CC([NH])(N)C#N + [H],102.5
ethyl,CCCC(N)(N)C#N,CCCC([NH])(N)C#N + [H],102.7
H,CC(N)(N)C#N,CC([NH])(N)C#N + [H],102.7
allyl,C=CCCC(N)(N)C#N,C=CCCC([NH])(N)C#N + [H],103.0

Deprotonation enthalpy

substituent,molecule,product,deprotonation enthalpy (kcal/mol)
carboxy,NC(=O)CC(=O)CC(=O)O,NC(=O)[CH-]C(=O)CC(=O)O,326.1
chloro,NC(=O)CC(=O)CCl,NC(=O)[CH-]C(=O)CCl,332.3
methylthio,CSCC(=O)CC(N)=O,CSCC(=O)[CH-]C(N)=O,336.8
vinyl,C=CCC(=O)CC(N)=O,C=CCC(=O)[CH-]C(N)=O,337.8
cyclopropyl,NC(=O)CC(=O)CC1CC1,NC(=O)[CH-]C(=O)CC1CC1,339.6